Bond dissociation enthalpies (calculated, isolated molecules, 298.15 K, ±0.5 kcal/mol):

COc1ccc(CC[Si](C)(C)C)cc1

| bond | radicals formed | bond dissociation enthalpy (kcal/mol) |
| --- | --- | --- |
| C-O | methyl radical ([CH3]) + C[Si](C)(C)CCc1ccc([O])cc1 | 63.6 |
| C-O | methoxy radical (C[O]) + C[Si](C)(C)CCc1cc[c]cc1 | 101.8 |
| C-C | COc1cc[c]cc1 + [CH2]C[Si](C)(C)C | 101.2 |
| C-C | [CH2]c1ccc(OC)cc1 + [CH2][Si](C)(C)C | 74.4 |
| C-Si | [CH2]Cc1ccc(OC)cc1 + C[Si](C)C | 90.8 |
| C-Si | COc1ccc(CC[Si](C)C)cc1 + methyl radical ([CH3]) | 92.6 |
| C-H | [CH2]Oc1ccc(CC[Si](C)(C)C)cc1 + hydrogen atom ([H]) | 97.5 |
| C-H | COc1[c]cc(CC[Si](C)(C)C)cc1 + hydrogen atom ([H]) | 112.4 |
| C-H | COc1c[c]c(CC[Si](C)(C)C)cc1 + hydrogen atom ([H]) | 112.2 |
| C-H | COc1ccc([CH]C[Si](C)(C)C)cc1 + hydrogen atom ([H]) | 84.8 |
| C-H | COc1ccc(C[CH][Si](C)(C)C)cc1 + hydrogen atom ([H]) | 97.4 |
| C-H | [CH2][Si](C)(C)CCc1ccc(OC)cc1 + hydrogen atom ([H]) | 101.2 |

C#CCC1=CC(C(F)F)C1

| bond | radicals formed | bond dissociation enthalpy (kcal/mol) |
| --- | --- | --- |
| C-C | [C]#C + [CH2]C1=CC(C(F)F)C1 | 109.7 |
| C-C | C#C[CH2] + FC(F)C1C=[C]C1 | 92.9 |
| C-C | C#CCC1=C[CH]C1 + F[CH]F | 88.2 |
| C-F | C#CCC1=CC([CH]F)C1 + fluorine atom ([F]) | 121.1 |
| C-H | [C]#CCC1=CC(C(F)F)C1 + hydrogen atom ([H]) | 133.5 |
| C-H | C#C[CH]C1=CC(C(F)F)C1 + hydrogen atom ([H]) | 78.0 |
| C-H | C#CCC1=[C]C(C(F)F)C1 + hydrogen atom ([H]) | 113.3 |
| C-H | C#CCC1=C[C](C(F)F)C1 + hydrogen atom ([H]) | 93.9 |
| C-H | C#CCC1=CC([C](F)F)C1 + hydrogen atom ([H]) | 101.6 |
| C-H | C#CCC1=CC(C(F)F)[CH]1 + hydrogen atom ([H]) | 91.7 |

N#CN1CCC(O)CC1=O

| bond | radicals formed | bond dissociation enthalpy (kcal/mol) |
| --- | --- | --- |
| C-N | [C]#N + O=C1CC(O)CC[N]1 | 115.0 |
| C-O | N#CN1CC[CH]CC1=O + hydroxyl radical ([OH]) | 95.4 |
| C-H | N#CN1[CH]CC(O)CC1=O + hydrogen atom ([H]) | 95.4 |
| C-H | N#CN1C[CH]C(O)CC1=O + hydrogen atom ([H]) | 101.5 |
| C-H | N#CN1CC[C](O)CC1=O + hydrogen atom ([H]) | 95.5 |
| O-H | N#CN1CCC([O])CC1=O + hydrogen atom ([H]) | 108.1 |
| C-H | N#CN1CCC(O)[CH]C1=O + hydrogen atom ([H]) | 95.3 |

COC(=O)C(C)C

| bond | radicals formed | bond dissociation enthalpy (kcal/mol) |
| --- | --- | --- |
| C-O | methyl radical ([CH3]) + CC(C)C([O])=O | 87.1 |
| C-O | methoxy radical (C[O]) + CC(C)[C]=O | 99.9 |
| C-C | CO[C]=O + isopropyl radical (C[CH]C) | 91.8 |
| C-C | C[CH]C(=O)OC + methyl radical ([CH3]) | 82.4 |
| C-H | [CH2]OC(=O)C(C)C + hydrogen atom ([H]) | 99.3 |
| C-H | COC(=O)[C](C)C + hydrogen atom ([H]) | 90.2 |
| C-H | [CH2]C(C)C(=O)OC + hydrogen atom ([H]) | 102.1 |